## Tautomeric equilibria (calculated, isolated molecules, 298.15 K, ±3 kJ/mol)

tautomer A,tautomer B,ΔH (A to B) (kJ/mol),ΔG (A to B) (kJ/mol),B at equilibrium (%)
CC(=O)c1cocc1Cc1ccccc1,C=C(O)c1cocc1Cc1ccccc1,57,60,<1